Enthalpies of homolysis of C=CCC(O)CC=O (calculated, isolated molecules, 298.15 K, from a machine-learned potential, ±0.5 kcal/mol)

bond: radicals formed, enthalpy of homolysis (kcal/mol)
C-H: [CH]=CCC(O)CC=O + [H], 111.7
O-H: C=CCC([O])CC=O + [H], 108.1
C-H: C=[C]CC(O)CC=O + [H], 107.8
C-C: [CH]=C + [CH2]C(O)CC=O, 101.8
C-O: C=CC[CH]CC=O + [OH], 98.0
C-H: C=CC[C](O)CC=O + [H], 93.9
C-H: C=CCC(O)[CH]C=O + [H], 92.8
C-H: C=CCC(O)C[C]=O + [H], 90.1
C-H: C=C[CH]C(O)CC=O + [H], 88.4
C-C: [CH2]C(O)CC=C + [CH]=O, 85.6
C-C: C=CC[CH]O + [CH2]C=O, 80.9
C-C: [CH2]C=C + O=CC[CH]O, 72.5